## Enthalpies of homolysis (computed, isolated molecules, 298.15 K, ±1.9 kJ/mol)

### C#CCC#CCN(C)C

bond: radicals formed | enthalpy of homolysis (kJ/mol)
C-H: [C]#CCC#CCN(C)C + hydrogen atom ([H]) | 559
C-C: [C]#CCC#C + [CH2]N(C)C | 487
C-C: [C]#C + [CH2]C#CCN(C)C | 464
C-C: C#C[CH2] + [C]#CCN(C)C | 459
C-H: C#CCC#CCN([CH2])C + hydrogen atom ([H]) | 392
C-H: C#CCC#C[CH]N(C)C + hydrogen atom ([H]) | 342
C-N: C#CCC#CC[N]C + methyl radical ([CH3]) | 337
C-H: C#C[CH]C#CCN(C)C + hydrogen atom ([H]) | 336
C-N: C#CCC#C[CH2] + C[N]C | 285

### C#CCC#CCOC

C-H: [C]#CCC#CCOC + hydrogen atom ([H]) | 559
C-C: [C]#CCC#C + [CH2]OC | 500
C-C: [C]#C + [CH2]C#CCOC | 464
C-C: C#C[CH2] + [C]#CCOC | 462
C-H: C#CCC#CCO[CH2] + hydrogen atom ([H]) | 405
C-O: C#CCC#CC[O] + methyl radical ([CH3]) | 355
C-H: C#CCC#C[CH]OC + hydrogen atom ([H]) | 352
C-H: C#C[CH]C#CCOC + hydrogen atom ([H]) | 337
C-O: C#CCC#C[CH2] + methoxy radical (C[O]) | 302

### C#CCC#CCSC

C-H: [C]#CCC#CCSC + hydrogen atom ([H]) | 559
C-C: [C]#CCC#C + [CH2]SC | 488
C-C: C#C[CH2] + [C]#CCSC | 463
C-C: [C]#C + [CH2]C#CCSC | 463
C-H: C#CCC#CCS[CH2] + hydrogen atom ([H]) | 396
C-H: C#CCC#C[CH]SC + hydrogen atom ([H]) | 351
C-H: C#C[CH]C#CCSC + hydrogen atom ([H]) | 335
C-S: C#CCC#CC[S] + methyl radical ([CH3]) | 315
C-S: C#CCC#C[CH2] + C[S] | 256

### C#CCC(=O)OC

C-H: [C]#CCC(=O)OC + hydrogen atom ([H]) | 560
C-C: [C]#C + [CH2]C(=O)OC | 496
C-O: C#CC[C]=O + methoxy radical (C[O]) | 419
C-H: C#CCC(=O)O[CH2] + hydrogen atom ([H]) | 417
C-O: C#CCC([O])=O + methyl radical ([CH3]) | 368
C-H: C#C[CH]C(=O)OC + hydrogen atom ([H]) | 358
C-C: C#C[CH2] + CO[C]=O | 334

### C#CCC(C)(C)C

C-H: [C]#CCC(C)(C)C + hydrogen atom ([H]) | 557
C-C: [C]#C + [CH2]C(C)(C)C | 530
C-H: C#CCC([CH2])(C)C + hydrogen atom ([H]) | 429
C-H: C#C[CH]C(C)(C)C + hydrogen atom ([H]) | 377
C-C: C#CC[C](C)C + methyl radical ([CH3]) | 371
C-C: C#C[CH2] + tert-butyl radical (C[C](C)C) | 322

### propargylcyclopropane (C#CCC1CC1)

C-H: [C]#CCC1CC1 + hydrogen atom ([H]) | 557
C-C: [C]#C + [CH2]C1CC1 | 511
C-H: C#CCC1[CH]C1 + hydrogen atom ([H]) | 456
C-H: C#CC[C]1CC1 + hydrogen atom ([H]) | 447
C-C: C#C[CH2] + [CH]1CC1 | 366
C-H: C#C[CH]C1CC1 + hydrogen atom ([H]) | 361

### C#CCC=O

C-H: [C]#CCC=O + hydrogen atom ([H]) | 559
C-C: [C]#C + [CH2]C=O | 488
C-H: C#CC[C]=O + hydrogen atom ([H]) | 378
C-H: C#C[CH]C=O + hydrogen atom ([H]) | 348
C-C: C#C[CH2] + formyl radical ([CH]=O) | 297

### C#CCCC#CC(C)=O

C-H: [C]#CCCC#CC(C)=O + hydrogen atom ([H]) | 558
C-C: [C]#C + [CH2]CC#CC(C)=O | 526
C-C: C#CC[CH2] + [C]#CC(C)=O | 525
C-C: [C]#CCCC#C + acetyl radical (C[C]=O) | 484
C-H: C#CCCC#CC([CH2])=O + hydrogen atom ([H]) | 402
C-H: C#C[CH]CC#CC(C)=O + hydrogen atom ([H]) | 378
C-H: C#CC[CH]C#CC(C)=O + hydrogen atom ([H]) | 371
C-C: C#CCCC#C[C]=O + methyl radical ([CH3]) | 350
C-C: C#C[CH2] + [CH2]C#CC(C)=O | 278